**Computed enthalpies of isomers (isolated molecules, 298.15 K)**

C7H13BrO (±0.19 kcal/mol)

isomer: relative enthalpy (kcal/mol)
- CC[C@H]1CCC[C@@H](Br)O1: 3.3
- CC[C@H]1CCC[C@H](Br)O1: 0.0

C13H16 (±0.2 kcal/mol)

- C=CC/C=C(\C)Cc1ccccc1: 0.1
- C=CC/C=C(/C)Cc1ccccc1: 0.0

C6H11FO3 (±0.5 kcal/mol)

- CC(=O)O[C@H](F)CCCO: 0.0
- COCC[C@H](F)OC(C)=O: 8.8

C2H5N3OSi (±0.3 kcal/mol)

- N#CNC(=O)N[SiH3]: 0.0
- [N-]=[N+]=NC(=O)C[SiH3]: 51.7

C14H17ClF3NO3S (±0.3 kcal/mol)

- NS(=O)(=O)[C@H]1C[C@](Cl)(CCc2ccccc2)C[C@@H]1OC(F)(F)F: 1.5
- NS(=O)(=O)[C@H]1C[C@@](Cl)(CCc2ccccc2)C[C@H]1OC(F)(F)F: 1.2
- NS(=O)(=O)[C@H]1C[C@](Cl)(CCc2ccccc2)C[C@H]1OC(F)(F)F: 3.9
- NS(=O)(=O)[C@H]1C[C@@](Cl)(CCc2ccccc2)C[C@@H]1OC(F)(F)F: 0.0

C8H7NO2 (±0.2 kcal/mol)

- C#CCC(=O)/C=C/[C@H](O)C#N: 0.0
- C#CCC(=O)/C=C\[C@H](O)C#N: 0.0

C5H8BrNO2 (±0.19 kcal/mol)

- NC(=O)[C@H]1C[C@H](Br)CO1: 0.2
- NC(=O)[C@H]1C[C@@H](Br)CO1: 0.0

C12H21N3O4S (±0.9 kcal/mol)

- CC[C@](CC[C@@H]1CCCOC1)(c1nnco1)S(N)(=O)=O: 47.3
- C=CC[C@H]1C[C@H](S(N)(=O)=O)[C@@H](C(=O)N[C@H]2CCON2)C1: 58.0
- COC(=O)N(C(N)=O)[C@]1(CCO)SC[C@@]2(C)CCN[C@H]21: 0.0